# Geometry, computed (gas phase, Å, at the energy minimum)

21
C7H11F2N
C 1.2444 0.3344 -0.4343
H -1.5833 -0.9667 2.0398
H -0.6283 1.4779 1.9692
H -2.1339 2.5822 -0.4680
H 3.0511 0.4752 -1.4646
C 2.2873 -0.1924 -1.0969
C -1.0862 0.1583 0.2714
H -2.9885 -0.4942 1.0395
N 0.2622 -0.3826 0.2165
H 0.2901 -1.3806 0.0691
H 1.1516 1.4078 -0.3297
C 2.4437 -1.6551 -1.3023
C -1.9534 -0.8284 1.0243
H 3.2281 -1.8764 -2.0219
C -1.6717 2.5740 0.5104
H 1.5138 -2.1161 -1.6426
H -1.5137 0.2942 -0.7299
F -1.9070 -2.0631 0.3883
C -1.1046 1.4716 0.9950
H -1.6868 3.4936 1.0767
F 2.7849 -2.3137 -0.1102
SMILES: C=C[C@H](CF)N/C=C\CF

22
C7H12FNO
H 1.6992 -1.9173 0.0235
H -1.2830 2.1492 -1.5081
H 0.2023 2.7079 1.7455
H -1.2792 -1.1728 0.2472
H 1.4776 -2.2514 2.4367
C 0.6350 -1.9421 1.8353
H -1.0200 -3.3831 -0.7702
H -0.3061 -1.7762 2.3429
C 0.1198 0.9982 -0.4182
C 0.5006 3.3907 0.9466
H 0.1661 -2.7287 -1.9382
C -0.7002 -2.4994 -1.3185
H -0.6849 -0.0746 -1.9168
C -0.5531 2.1167 -0.7107
C 0.7469 -1.7672 0.5205
O -0.4124 3.3373 -0.1278
H 1.5091 3.1332 0.6154
H 0.8423 0.9496 0.3825
C -0.3900 -1.3631 -0.3691
H 0.4852 4.4111 1.3140
F -1.7352 -2.1234 -2.1687
N -0.0199 -0.1948 -1.1637
SMILES: C=C[C@H](CF)N/C=C/OC